Calculated enthalpies of homolysis (isolated molecules, 298.15 K, from a machine-learned potential, ±0.02 eV):

CC(N)(O)CCO:

bond,radicals formed,enthalpy of homolysis (eV)
C-C,[CH3] + N[C](O)CCO,3.710
C-N,C[C](O)CCO + [NH2],3.788
C-O,C[C](N)CCO + [OH],4.116
C-C,C[C](N)O + [CH2]CO,3.825
C-C,[CH2]C(C)(N)O + [CH2]O,3.886
C-O,[CH2]CC(C)(N)O + [OH],4.177
C-H,[CH2]C(N)(O)CCO + [H],4.477
N-H,CC([NH])(O)CCO + [H],4.439
O-H,CC(N)([O])CCO + [H],4.583
C-H,CC(N)(O)[CH]CO + [H],4.409
C-H,CC(N)(O)C[CH]O + [H],4.009
O-H,CC(N)(O)CC[O] + [H],4.636

CN(C)c1cccc2ccccc12:

bond,radicals formed,enthalpy of homolysis (eV)
C-N,[CH3] + C[N]c1cccc2ccccc12,2.854
C-N,C[N]C + [c]1cccc2ccccc12,4.062
C-H,[CH2]N(C)c1cccc2ccccc12 + [H],3.982
C-H,CN(C)c1[c]ccc2ccccc12 + [H],4.868
C-H,CN(C)c1c[c]cc2ccccc12 + [H],4.866
C-H,CN(C)c1cc[c]c2ccccc12 + [H],4.923
C-H,CN(C)c1cccc2[c]cccc12 + [H],4.898
C-H,CN(C)c1cccc2c[c]ccc12 + [H],4.887
C-H,CN(C)c1cccc2cc[c]cc12 + [H],4.880
C-H,CN(C)c1cccc2ccc[c]c12 + [H],4.864